**Calculated conformers (gas phase, atoms numbered as in the SMILES, hydrogens last, ±0.4 kJ/mol)**

**COC(=O)[C@]1(S)SCCC[C@H]1[C@@H](C)[C@](C)(C[N+](=O)[O-])OC(F)(F)F**

conformer: shape, energy above the lowest (kJ/mol)
1: C1-O2-C3-O4 0°; O2-C3-C5-S6 -165°; C3-C5-S6-H28 -32°; C10-C11-C12-C13 138°; C11-C12-C14-C15 -71°; C3 on C5 equatorial; S6 on C5 axial; C12 on C11 equatorial, 0.00
2: C1-O2-C3-O4 -1°; O2-C3-C5-S6 26°; C3-C5-S6-H28 -51°; C10-C11-C12-C13 137°; C11-C12-C14-C15 -70°; C3 on C5 equatorial; S6 on C5 axial; C12 on C11 equatorial, 0.56
3: C1-O2-C3-O4 0°; O2-C3-C5-S6 25°; C3-C5-S6-H28 -52°; C10-C11-C12-C13 139°; C11-C12-C14-C15 51°; C3 on C5 equatorial; S6 on C5 axial; C12 on C11 equatorial, 4.73
4: C1-O2-C3-O4 -3°; O2-C3-C5-S6 33°; C3-C5-S6-H28 -74°; C10-C11-C12-C13 150°; C11-C12-C14-C15 50°, 19.20

**COC(=O)[C@]1(S)SCCC[C@H]1[C@@H](C)[C@@](C)(C[N+](=O)[O-])OC(F)(F)F**

1: C1-O2-C3-O4 2°; O2-C3-C5-S6 18°; C3-C5-S6-H28 -51°; C10-C11-C12-C13 135°; C11-C12-C14-C15 154°; C3 on C5 equatorial; S6 on C5 axial; C12 on C11 equatorial, 0.00
2: C1-O2-C3-O4 0°; O2-C3-C5-S6 165°; C3-C5-S6-H28 -37°; C10-C11-C12-C13 -143°; C11-C12-C14-C15 178°; C3 on C5 equatorial; S6 on C5 axial; C12 on C11 equatorial, 13.95
3: C1-O2-C3-O4 1°; O2-C3-C5-S6 74°; C3-C5-S6-H28 -63°; C10-C11-C12-C13 82°; C11-C12-C14-C15 -74°, 23.79
4: C1-O2-C3-O4 7°; O2-C3-C5-S6 -168°; C3-C5-S6-H28 -47°; C10-C11-C12-C13 62°; C11-C12-C14-C15 55°, 24.75
5: C1-O2-C3-O4 -5°; O2-C3-C5-S6 17°; C3-C5-S6-H28 -54°; C10-C11-C12-C13 56°; C11-C12-C14-C15 146°, 26.85

**OB(O)[C@H]1CC[C@H](C2CC2)C1**

1: H12-O1-B2-O3 -179°; O1-B2-O3-H13 -1°; O1-B2-C4-C5 86°; C6-C7-C8-C9 158°, 0.00
2: H12-O1-B2-O3 1°; O1-B2-O3-H13 -180°; O1-B2-C4-C5 -40°; C6-C7-C8-C9 156°, 0.50
3: H12-O1-B2-O3 1°; O1-B2-O3-H13 179°; O1-B2-C4-C5 88°; C6-C7-C8-C9 156°, 0.94

**OB(O)[C@H]1CC[C@@H](C2CC2)C1**

1: H12-O1-B2-O3 179°; O1-B2-O3-H13 0°; O1-B2-C4-C5 -112°; C6-C7-C8-C9 -86°, 0.00
2: H12-O1-B2-O3 0°; O1-B2-O3-H13 -180°; O1-B2-C4-C5 -66°; C6-C7-C8-C9 -156°, 0.19
3: H12-O1-B2-O3 0°; O1-B2-O3-H13 180°; O1-B2-C4-C5 -174°; C6-C7-C8-C9 75°, 4.56
4: H12-O1-B2-O3 -1°; O1-B2-O3-H13 180°; O1-B2-C4-C5 -94°; C6-C7-C8-C9 76°, 4.65